Effects of one substituent (calculated, isolated molecules, 298.15 K, ±0.03 eV)

Bond dissociation enthalpy:

| substituent | molecule | product | bond dissociation enthalpy (eV) |
| --- | --- | --- | --- |
| tert-butyl | CC(CC(C)(C)C)CC(F)(F)F | C[CH]CC(F)(F)F + [CH2]C(C)(C)C | 3.694 |
| isopropyl | CC(C)CC(C)CC(F)(F)F | [CH2]C(C)C + C[CH]CC(F)(F)F | 3.763 |
| hydroxymethyl | CC(CCO)CC(F)(F)F | C[CH]CC(F)(F)F + [CH2]CO | 3.775 |
| acetoxy | CC(=O)OCC(C)CC(F)(F)F | [CH2]OC(C)=O + C[CH]CC(F)(F)F | 3.805 |
| H | CC(C)CC(F)(F)F | [CH3] + C[CH]CC(F)(F)F | 3.815 |
| trifluoromethyl | CC(CC(F)(F)F)CC(F)(F)F | C[CH]CC(F)(F)F + [CH2]C(F)(F)F | 3.862 |
| methylsulfonyl | CC(CC(F)(F)F)CS(C)(=O)=O | C[CH]CC(F)(F)F + [CH2]S(C)(=O)=O | 3.891 |
| fluoro | CC(CF)CC(F)(F)F | C[CH]CC(F)(F)F + [CH2]F | 3.904 |

| substituent | molecule | product | bond dissociation enthalpy (eV) |
| --- | --- | --- | --- |
| phenyl | NCC(NC(=O)c1ccccc1)c1ccccc1 | NCC(NC(=O)c1cc[c]cc1)c1ccccc1 + [H] | 4.850 |
| methyl | CC(CN)NC(=O)c1ccccc1 | CC(CN)NC(=O)c1cc[c]cc1 + [H] | 4.889 |
| aminomethyl | NCC(CN)NC(=O)c1ccccc1 | NCC(CN)NC(=O)c1cc[c]cc1 + [H] | 4.889 |
| hydroxy | NCC(O)NC(=O)c1ccccc1 | NCC(O)NC(=O)c1cc[c]cc1 + [H] | 4.891 |
| amino | NCC(N)NC(=O)c1ccccc1 | NCC(N)NC(=O)c1cc[c]cc1 + [H] | 4.892 |
| trifluoromethyl | NCC(NC(=O)c1ccccc1)C(F)(F)F | NCC(NC(=O)c1cc[c]cc1)C(F)(F)F + [H] | 4.894 |
| chloro | NCC(Cl)NC(=O)c1ccccc1 | NCC(Cl)NC(=O)c1cc[c]cc1 + [H] | 4.896 |
| carboxy | NCC(NC(=O)c1ccccc1)C(=O)O | NCC(NC(=O)c1cc[c]cc1)C(=O)O + [H] | 4.898 |

Loss of hydrogen from the alcohol:

| substituent | molecule | product | reaction enthalpy (eV) |
| --- | --- | --- | --- |
| amino | COC(=O)C(O)C(=O)OCN | COC(=O)C(=O)C(=O)OCN + [H][H] | 1.204 |
| cyclopropyl | COC(=O)C(O)C(=O)OCC1CC1 | COC(=O)C(=O)C(=O)OCC1CC1 + [H][H] | 1.209 |
| tert-butyl | COC(=O)C(O)C(=O)OCC(C)(C)C | COC(=O)C(=O)C(=O)OCC(C)(C)C + [H][H] | 1.224 |
| bromo | COC(=O)C(O)C(=O)OCBr | COC(=O)C(=O)C(=O)OCBr + [H][H] | 1.234 |
| ethynyl | C#CCOC(=O)C(O)C(=O)OC | C#CCOC(=O)C(=O)C(=O)OC + [H][H] | 1.234 |
| dimethylamino | COC(=O)C(O)C(=O)OCN(C)C | COC(=O)C(=O)C(=O)OCN(C)C + [H][H] | 1.245 |
| benzyl | COC(=O)C(O)C(=O)OCCc1ccccc1 | COC(=O)C(=O)C(=O)OCCc1ccccc1 + [H][H] | 1.265 |
| carboxy | COC(=O)C(O)C(=O)OCC(=O)O | COC(=O)C(=O)C(=O)OCC(=O)O + [H][H] | 1.286 |